## Calculated deprotonation enthalpies (isolated molecules, 298.15 K, ±0.5 kcal/mol)

### NC(=O)N1CC(C=O)CC1=O

ion formed: atom; deprotonation enthalpy (kcal/mol)
NC(=O)N1CC(C=O)[CH-]C1=O: C; 347.8
NC(=O)N1C[C-](C=O)CC1=O: C; 349.4
[NH-]C(=O)N1CC(C=O)CC1=O: N; 355.0

### NC(=O)N1CC(Cl)CC1=O

[NH-]C(=O)N1CC(Cl)CC1=O: N; 355.1

### NC(=O)N1CC(F)CC1=O

NC(=O)N1CC(F)[CH-]C1=O: C; 346.8
[NH-]C(=O)N1CC(F)CC1=O: N; 357.1

### NC(=O)N1CC(N)CC1=O

NC(=O)N1CC(N)[CH-]C1=O: C; 355.3
[NH-]C(=O)N1CC(N)CC1=O: N; 358.9
[NH-]C1CC(=O)N(C(N)=O)C1: N; 378.7

### NC(=O)N1CC(O)CC1=O

NC(=O)N1CC(O)[CH-]C1=O: C; 349.3
[NH-]C(=O)N1CC(O)CC1=O: N; 357.0
NC(=O)N1CC([O-])CC1=O: O; 358.1

### NC(=O)N1CC([N+](=O)[O-])CC1=O

NC(=O)N1C[C-]([N+](=O)[O-])CC1=O: C; 340.5
NC(=O)N1CC([N+](=O)[O-])[CH-]C1=O: C; 340.7
[NH-]C(=O)N1CC([N+](=O)[O-])CC1=O: N; 351.2